## Reaction enthalpies from bond strengths, computed (gas phase, 298.15 K, bond dissociation enthalpies in kJ/mol, from a machine-learned potential, ±1.8 kJ/mol)

Cc1c[nH]nn1 + Cl -> Clc1c[nH]nn1 + C; broken C-C in Cc1c[nH]nn1 468.1, Cl-H in Cl 431.1; formed C-Cl in Clc1c[nH]nn1 419.7, C-H in C 438.0; ΔH 899.2 - 857.7 = 41.5 kJ/mol